A relaxed molecule: calculated positions (Å); atoms in no particular order

atom x y z
N1 0.871 0.326 1.578
H2 1.104 -0.626 1.351
H3 -1.917 0.706 -0.284
C4 -1.062 0.206 0.149
H5 -0.561 -2.471 -2.312
H6 2.920 0.429 4.018
O7 1.458 2.208 2.698
C8 1.688 1.051 2.412
C9 -2.079 -0.988 -2.604
C10 -0.786 -1.445 -2.022
C11 -0.248 0.876 0.975
H12 -2.937 -1.628 -2.432
H13 2.878 -0.751 2.691
H14 3.784 0.764 2.524
H15 0.038 -0.805 -2.331
H16 -0.422 1.908 1.238
H17 -3.176 0.460 -3.672
C18 -2.220 0.156 -3.273
H19 -1.375 0.813 -3.440
S20 -0.843 -1.498 -0.201
C21 2.886 0.308 2.939

Bonds of each atom but hydrogen, with their lengths:
N1: H2 1.006, C8 1.374, C11 1.385
C4: H3 1.081, C11 1.339, S20 1.753
O7: C8 1.214
C8: N1 1.374, O7 1.214, C21 1.505
C9: C10 1.490, H12 1.084, C18 1.333
C10: H5 1.090, C9 1.490, H15 1.088, S20 1.823
C11: N1 1.385, C4 1.339, H16 1.079
C18: C9 1.333, H17 1.080, H19 1.083
S20: C4 1.753, C10 1.823
C21: H6 1.086, C8 1.505, H13 1.088, H14 1.089

Double bonds: C4=C11, O7=C8, C9=C18

SMILES: C=CCS/C=C\NC(C)=O

Atoms in the order of the SMILES: C18, C9, C10, S20, C4, C11, N1, C8, C21, O7